A relaxed molecule: calculated positions (Å); atoms in the order of the SMILES, hydrogens last

{"atoms": ["C", "O", "C", "C", "C", "O", "N", "C", "O", "C", "C", "O", "O", "H", "H", "H", "H", "H", "H", "H", "H", "H"],
 "positions": [[-0.79, -2.99, -0.73], [-0.26, -1.74, -0.32], [-0.68, -0.7, -1.17], [0.03, 0.56, -0.71], [1.53, 0.44, -0.91], [2.12, 0.09, -1.9], [2.15, 0.83, 0.28], [1.27, 1.15, 1.28], [1.57, 1.58, 2.38], [-0.13, 0.87, 0.78], [-1.13, 1.98, 1.1], [-2.01, 2.27, 0.34], [-0.98, 2.55, 2.29], [-1.88, -2.97, -0.72], [-0.44, -3.73, -0.02], [-0.44, -3.25, -1.73], [-1.76, -0.56, -1.11], [-0.4, -0.91, -2.21], [-0.32, 1.4, -1.31], [3.15, 0.89, 0.39], [-0.47, -0.02, 1.31], [-0.14, 2.26, 2.69]]}

Bonds of each atom but hydrogen, with their lengths:
C1: O2 1.42, H14 1.09, H15 1.08, H16 1.09
O2: C1 1.42, C3 1.41
C3: O2 1.41, C4 1.52, H17 1.09, H18 1.10
C4: C3 1.52, C5 1.52, C10 1.53, H19 1.09
C5: C4 1.52, O6 1.20, N7 1.40
O6: C5 1.20
N7: C5 1.40, C8 1.37, H20 1.01
C8: N7 1.37, O9 1.22, C10 1.51
O9: C8 1.22
C10: C4 1.53, C8 1.51, C11 1.53, H21 1.09
C11: C10 1.53, O12 1.20, O13 1.33
O12: C11 1.20
O13: C11 1.33, H22 0.97

Double bonds: C5=O6, C8=O9, C11=O12

SMILES: COC[C@@H]1C(=O)NC(=O)[C@H]1C(=O)O